Geometry (calculated, isolated molecules, Å, at the energy minimum)

**C=C[C@H]1C[C@H](B(O)O)C[C@H]2N[C@@]12C(C)(C)P(C)C, C13H25BNO2P**

43
C=C[C@H]1C[C@H](B(O)O)C[C@H]2N[C@@]12C(C)(C)P(C)C C13H25BNO2P
C 2.29 -0.69 -2.87
C 1.20 -0.01 -2.52
C 0.98 0.60 -1.16
C 1.27 2.10 -1.27
C 0.96 2.83 0.05
B 1.77 2.22 1.25
O 1.10 1.83 2.38
O 3.12 2.10 1.11
C -0.56 2.82 0.25
C -1.14 1.44 0.05
N -1.47 1.02 -1.32
C -0.41 0.30 -0.60
C -0.69 -1.16 -0.17
C -1.01 -2.01 -1.40
C 0.53 -1.76 0.53
P -2.23 -1.21 0.92
C -2.52 -3.02 1.09
C -1.54 -0.89 2.59
H 3.08 -0.89 -2.15
H 2.43 -1.06 -3.87
H 0.42 0.19 -3.24
H 1.73 0.19 -0.48
H 2.32 2.22 -1.53
H 0.67 2.53 -2.07
H 1.29 3.87 -0.05
H 1.65 1.49 3.09
H 3.59 1.74 1.87
H -0.81 3.16 1.25
H -1.03 3.49 -0.46
H -1.89 1.16 0.78
H -2.32 0.46 -1.29
H -0.21 -1.94 -2.14
H -1.94 -1.69 -1.88
H -1.12 -3.06 -1.13
H 0.30 -2.73 0.97
H 1.34 -1.91 -0.18
H 0.90 -1.11 1.33
H -1.62 -3.59 1.34
H -3.24 -3.15 1.90
H -2.97 -3.42 0.19
H -1.03 0.07 2.62
H -0.84 -1.67 2.91
H -2.37 -0.86 3.30

Rotational constants (GHz): 0.519, 0.325, 0.266

**C=C[C@H]1C[C@@H](B(O)O)SC[C@@H]1N(C)C, C9H18BNO2S**

32
C=C[C@H]1C[C@@H](B(O)O)SC[C@@H]1N(C)C C9H18BNO2S
C -1.64 -1.00 2.62
C -0.99 -0.06 1.95
C -0.59 -0.18 0.51
C -1.56 0.62 -0.38
C -1.29 0.49 -1.87
B -2.33 1.22 -2.83
O -2.08 1.40 -4.15
O -3.53 1.67 -2.39
S 0.37 1.07 -2.30
C 1.31 0.04 -1.15
C 0.86 0.27 0.30
N 1.74 -0.34 1.30
C 1.86 -1.78 1.23
C 3.05 0.28 1.35
H -1.94 -0.86 3.65
H -1.89 -1.95 2.16
H -0.74 0.87 2.43
H -0.68 -1.23 0.21
H -2.57 0.27 -0.15
H -1.51 1.68 -0.09
H -1.32 -0.58 -2.13
H -1.20 1.09 -4.40
H -3.67 1.55 -1.45
H 2.35 0.32 -1.28
H 1.19 -1.01 -1.43
H 0.90 1.34 0.48
H 0.87 -2.25 1.29
H 2.44 -2.13 2.08
H 2.36 -2.14 0.32
H 3.68 0.04 0.48
H 3.58 -0.06 2.24
H 2.94 1.36 1.40

Rotational constants (GHz): 0.978, 0.376, 0.293

**C=C[C@H]1C[C@H](Br)[C@H](O[C@@]2(S(N)(=O)=O)[C@@H](S)CCC[C@H]2NC(C)=O)C1, C15H25BrN2O4S2**

49
C=C[C@H]1C[C@H](Br)[C@H](O[C@@]2(S(N)(=O)=O)[C@@H](S)CCC[C@H]2NC(C)=O)C1 C15H25BrN2O4S2
C -0.81 -4.30 3.99
C -0.81 -3.74 2.79
C 0.23 -2.79 2.30
C 1.00 -3.33 1.08
C 1.39 -2.11 0.28
Br 2.88 -1.18 1.16
C 0.11 -1.27 0.36
O 0.25 0.12 0.05
C -0.19 0.66 -1.17
S 0.94 0.11 -2.51
N 2.44 0.39 -1.99
O 0.70 0.95 -3.64
O 0.77 -1.31 -2.63
C -1.62 0.22 -1.55
S -2.64 0.35 -0.03
C -2.20 0.99 -2.74
C -1.89 2.50 -2.75
C -1.31 2.99 -1.43
C -0.05 2.23 -1.05
N 0.40 2.64 0.26
C 1.72 2.74 0.56
C 2.04 2.89 2.02
O 2.60 2.70 -0.30
C -0.35 -1.44 1.81
H -0.03 -4.08 4.71
H -1.59 -4.99 4.29
H -1.61 -3.98 2.09
H 0.94 -2.60 3.11
H 0.34 -3.94 0.46
H 1.85 -3.95 1.35
H 1.73 -2.31 -0.73
H -0.59 -1.74 -0.33
H 2.71 -0.22 -1.22
H 2.60 1.36 -1.73
H -1.59 -0.84 -1.81
H -3.81 0.48 -0.67
H -1.80 0.54 -3.65
H -3.27 0.81 -2.75
H -1.17 2.70 -3.54
H -2.79 3.06 -2.98
H -2.05 2.91 -0.63
H -1.04 4.04 -1.51
H 0.73 2.54 -1.74
H -0.23 2.50 1.02
H 1.21 3.31 2.58
H 2.28 1.90 2.41
H 2.92 3.52 2.12
H 0.05 -0.61 2.39
H -1.43 -1.40 1.88

Rotational constants (GHz): 0.243, 0.152, 0.131

**C=C[C@H]1C[C@](C#N)([C@H](Nc2nnn[nH]2)C(N)=O)S[C@@H]1O, C10H13N7O2S**

33
C=C[C@H]1C[C@](C#N)([C@H](Nc2nnn[nH]2)C(N)=O)S[C@@H]1O C10H13N7O2S
C -0.98 -2.63 3.13
C -0.04 -2.86 2.23
C 1.05 -1.93 1.78
C 0.90 -1.55 0.30
C -0.20 -0.48 0.19
C -1.55 -1.05 0.03
N -2.65 -1.38 -0.12
C 0.06 0.50 -0.97
N -1.05 1.44 -1.05
C -0.84 2.67 -1.59
N 0.30 3.15 -2.03
N 0.05 4.43 -2.41
N -1.18 4.73 -2.24
N -1.77 3.63 -1.72
C 0.28 -0.23 -2.30
N 0.96 0.50 -3.21
O -0.12 -1.36 -2.49
S -0.18 0.45 1.78
C 1.12 -0.60 2.51
O 2.42 -0.09 2.31
H -1.07 -1.68 3.65
H -1.72 -3.38 3.36
H -0.03 -3.83 1.73
H 2.01 -2.42 1.91
H 1.83 -1.11 -0.05
H 0.66 -2.40 -0.33
H 0.94 1.08 -0.71
H -1.96 1.02 -1.20
H -2.74 3.64 -1.44
H 1.14 1.48 -3.04
H 1.04 0.13 -4.14
H 0.90 -0.69 3.58
H 2.43 0.83 2.58

Rotational constants (GHz): 0.565, 0.208, 0.196

**C=C[C@H]1C[C@H](C#N)[C@]23CCCC[C@]2(N(C)C)[C@H](Br)C[C@H]13, C17H25BrN2**

45
C=C[C@H]1C[C@H](C#N)[C@]23CCCC[C@]2(N(C)C)[C@H](Br)C[C@H]13 C17H25BrN2
C 3.23 1.46 2.39
C 2.95 1.52 1.09
C 2.66 0.37 0.16
C 2.41 -0.96 0.84
C 0.96 -0.82 1.34
C 0.47 -2.10 1.85
N 0.19 -3.10 2.35
C 0.17 0.10 0.29
C -0.61 1.12 1.14
C -1.68 0.37 1.95
C -2.59 -0.53 1.10
C -1.83 -1.41 0.10
C -0.86 -0.55 -0.70
N -1.71 0.50 -1.36
C -1.09 1.57 -2.12
C -2.80 -0.06 -2.16
C 0.03 -1.19 -1.78
Br 0.48 -3.07 -1.44
C 1.29 -0.32 -1.87
C 1.35 0.58 -0.61
H 3.26 0.52 2.93
H 3.44 2.35 2.96
H 2.94 2.50 0.61
H 3.49 0.31 -0.55
H 3.09 -1.18 1.67
H 2.48 -1.78 0.13
H 1.01 -0.19 2.23
H -1.08 1.86 0.50
H 0.07 1.64 1.81
H -1.19 -0.24 2.71
H -2.29 1.09 2.49
H -3.29 0.10 0.56
H -3.17 -1.17 1.76
H -2.53 -1.94 -0.56
H -1.29 -2.20 0.61
H -0.39 2.14 -1.52
H -1.88 2.26 -2.41
H -0.59 1.25 -3.04
H -3.32 0.77 -2.63
H -2.46 -0.73 -2.96
H -3.51 -0.59 -1.54
H -0.49 -1.25 -2.73
H 2.18 -0.94 -1.95
H 1.25 0.29 -2.77
H 1.26 1.63 -0.88

Rotational constants (GHz): 0.345, 0.293, 0.248

**C=C[C@H]1C[C@H](C#N)[C@]23CCCC[C@]2(N(C)C)[C@@H](Br)C[C@H]13, C17H25BrN2**

45
C=C[C@H]1C[C@H](C#N)[C@]23CCCC[C@]2(N(C)C)[C@@H](Br)C[C@H]13 C17H25BrN2
C -3.14 0.47 3.79
C -1.96 0.16 3.23
C -1.40 0.83 2.02
C -0.06 1.52 2.28
C 0.56 1.61 0.88
C -0.07 2.74 0.19
N -0.56 3.67 -0.28
C 0.32 0.16 0.31
C 1.51 -0.67 0.80
C 2.81 -0.18 0.15
C 2.74 0.12 -1.36
C 1.43 0.77 -1.82
C 0.24 -0.02 -1.25
N 0.44 -1.43 -1.63
C 0.79 -1.75 -3.01
C -0.48 -2.45 -1.17
C -1.17 0.55 -1.51
Br -1.94 0.17 -3.25
C -2.05 0.02 -0.36
C -1.11 -0.15 0.85
H -3.77 1.24 3.37
H -3.49 -0.05 4.66
H -1.36 -0.62 3.66
H -2.11 1.59 1.68
H 0.58 0.90 2.91
H -0.16 2.49 2.76
H 1.62 1.84 0.91
H 1.34 -1.72 0.55
H 1.61 -0.61 1.89
H 3.16 0.71 0.67
H 3.59 -0.93 0.32
H 3.57 0.76 -1.63
H 2.87 -0.81 -1.90
H 1.37 1.80 -1.48
H 1.39 0.83 -2.91
H 1.35 -2.69 -3.01
H -0.09 -1.89 -3.65
H 1.41 -0.99 -3.47
H -1.44 -2.45 -1.70
H -0.66 -2.38 -0.10
H -0.01 -3.42 -1.35
H -1.14 1.63 -1.50
H -2.51 -0.92 -0.65
H -2.86 0.72 -0.16
H -1.17 -1.17 1.24

Rotational constants (GHz): 0.374, 0.246, 0.207